**Conformers (computed, gas phase, atoms numbered as in the SMILES, hydrogens last, ±0.1 kcal/mol)**

C=Cc1nccc(-c2ccc(N)cc2)n1

| conformer | shape | ΔE (kcal/mol) |
| --- | --- | --- |
| 1 | C1-C2-C3-N4 0°; C6-C7-C8-C9 -162°; C10-C11-N12-H23 -158° | 0.00 |
| 2 | C1-C2-C3-N4 177°; C6-C7-C8-C9 -18°; C10-C11-N12-H23 26° | 0.04 |

CP(C)c1cc2c(S)nccc2cn1

| conformer | shape | ΔE (kcal/mol) |
| --- | --- | --- |
| 1 | C1-P2-C4-C5 -128°; C6-C7-S8-H22 -180° | 0.00 |
| 2 | C1-P2-C4-C5 49°; C6-C7-S8-H22 180° | 3.20 |

CS(=O)(=O)CC[C@H](Br)C1CCC1

| conformer | shape | ΔE (kcal/mol) |
| --- | --- | --- |
| 1 | C1-S2-C5-C6 179°; S2-C5-C6-C7 -80°; C5-C6-C7-Br8 -65°; C6-C7-C9-C10 -68° | 0.00 |
| 2 | C1-S2-C5-C6 96°; S2-C5-C6-C7 -64°; C5-C6-C7-Br8 -61°; C6-C7-C9-C10 -68° | 0.28 |
| 3 | C1-S2-C5-C6 -179°; S2-C5-C6-C7 -173°; C5-C6-C7-Br8 -62°; C6-C7-C9-C10 -172° | 0.50 |
| 4 | C1-S2-C5-C6 179°; S2-C5-C6-C7 177°; C5-C6-C7-Br8 65°; C6-C7-C9-C10 -63° | 1.05 |
| 5 | C1-S2-C5-C6 -178°; S2-C5-C6-C7 -76°; C5-C6-C7-Br8 -62°; C6-C7-C9-C10 63° | 1.17 |

C#C[C@]12CSCC[C@H]1SC[C@H]2[C@H](C)C1CCCCC1

| conformer | shape | ΔE (kcal/mol) |
| --- | --- | --- |
| 1 | C10-C11-C12-C13 -57°; C11-C12-C14-C15 69°; C2 on C3 axial; C11 on C3 equatorial; S9 on C8 axial; C12 on C14 equatorial | 0.00 |
| 2 | C10-C11-C12-C13 28°; C11-C12-C14-C15 55°; C2 on C3 axial; C11 on C3 equatorial; S9 on C8 axial; C12 on C14 equatorial | 0.99 |
| 3 | C10-C11-C12-C13 -50°; C11-C12-C14-C15 -85°; C2 on C3 axial; C11 on C3 equatorial; S9 on C8 axial; C12 on C14 equatorial | 4.60 |
| 4 | C10-C11-C12-C13 -53°; C11-C12-C14-C15 -164° | 4.76 |

C#C[C@]12CSCC[C@@H]1SC[C@H]2[C@@H](C)C1CCCCC1

| conformer | shape | ΔE (kcal/mol) |
| --- | --- | --- |
| 1 | C10-C11-C12-C13 -61°; C11-C12-C14-C15 157° | 0.00 |
| 2 | C10-C11-C12-C13 155°; C11-C12-C14-C15 154° | 0.77 |
| 3 | C10-C11-C12-C13 98°; C11-C12-C14-C15 -65° | 3.43 |
| 4 | C10-C11-C12-C13 98°; C11-C12-C14-C15 165° | 3.65 |
| 5 | C10-C11-C12-C13 -63°; C11-C12-C14-C15 -50° | 4.01 |

O=C(O)OC(=O)c1nnn(C(=O)OCCCC[C@H]2CCCS2)n1

| conformer | shape | ΔE (kcal/mol) |
| --- | --- | --- |
| 1 | O1-C2-O3-H24 -180°; O1-C2-O4-C5 -180°; C2-O4-C5-O6 -1°; O4-C5-C7-N8 -2°; N9-N10-C11-O12 -176°; hydrogen bond O3-H···O6 1.67 Å | 0.00 |
| 2 | O1-C2-O3-H24 173°; O1-C2-O4-C5 27°; C2-O4-C5-O6 21°; O4-C5-C7-N8 177°; N9-N10-C11-O12 0° | 2.89 |
| 3 | O1-C2-O3-H24 180°; O1-C2-O4-C5 -180°; C2-O4-C5-O6 0°; O4-C5-C7-N8 0°; N9-N10-C11-O12 0°; hydrogen bond O3-H···O6 1.68 Å | 5.31 |
| 4 | O1-C2-O3-H24 -1°; O1-C2-O4-C5 -33°; C2-O4-C5-O6 -26°; O4-C5-C7-N8 171°; N9-N10-C11-O12 179° | 5.34 |
| 5 | O1-C2-O3-H24 -4°; O1-C2-O4-C5 103°; C2-O4-C5-O6 -2°; O4-C5-C7-N8 -4°; N9-N10-C11-O12 -175° | 5.95 |